Calculated geometry and vibrations (isolated molecules, Å, at the energy minimum)

CN(C)CO[C@@](Cl)(c1nsc(C(=O)NP(C)C)n1)C(F)(F)F, C10H15ClF3N4O2PS:

37
CN(C)CO[C@@](Cl)(c1nsc(C(=O)NP(C)C)n1)C(F)(F)F C10H15ClF3N4O2PS
H 2.4346 4.7285 -2.8106
N -0.3794 0.4583 3.3604
N -0.2789 0.4792 1.0526
O -1.9143 -1.7610 0.9989
H 0.4538 1.1414 -1.0251
N -0.6072 -3.1431 -0.3925
N 1.2216 1.7876 -0.9073
H 4.0415 2.5110 -1.0388
C 1.8973 4.2215 -2.0087
C -3.3143 -0.1855 1.9588
H 0.6100 -1.5649 -1.0063
C -0.2577 -2.1183 -1.3627
Cl -2.1061 -1.9168 3.6264
C 3.7295 2.1051 -1.9984
H -2.6260 -3.3853 -1.0285
O 2.3836 2.8214 0.7873
H 0.8611 4.5544 -2.0353
H 4.3116 2.5669 -2.7967
H 2.3452 4.4768 -1.0512
H 0.1300 -2.0956 1.2124
C -0.8309 0.0150 2.2096
C -0.7580 -2.6552 0.9174
H -1.0753 -1.4104 -1.5396
C 1.5176 2.0648 0.3861
C 0.6603 1.3347 1.3685
C -1.9887 -0.9685 2.1046
P 1.9646 2.4269 -2.3470
F -3.4988 0.6335 2.9887
H -0.9395 -3.4737 1.6114
H 3.9132 1.0323 -2.0266
H 0.0008 -2.5984 -2.3048
C -1.7183 -3.9683 -0.8403
H -1.4333 -4.4768 -1.7595
S 0.8199 1.5343 3.0527
F -4.3508 -1.0048 1.8780
F -3.2795 0.5524 0.8504
H -1.9389 -4.7194 -0.0840

Vibrational wavenumbers, cm⁻¹: 15, 25, 34, 50, 51, 63, 67, 85, 88, 117, 134, 156, 170, 179, 190, 193, 201, 206, 229, 244, 253, 269, 281, 296, 306, 316, 343, 346, 353, 400, 403, 447, 468, 503, 531, 554, 561, 642, 671, 685, 701, 720, 727, 757, 766, 775, 824, 838, 851, 864, 878, 883, 891, 939, 975, 981, 1039, 1046, 1078, 1120, 1125, 1127, 1169, 1200, 1229, 1244, 1257, 1285, 1315, 1318, 1328, 1329, 1363, 1372, 1422, 1437, 1447, 1458, 1468, 1471, 1476, 1487, 1488, 1492, 1501, 1513, 1515, 1530, 1532, 1738, 2995, 3003, 3039, 3040, 3058, 3084, 3089, 3122, 3124, 3126, 3126, 3130, 3147, 3148, 3568
Zero-point energy: 7.266 eV
Entropy at 298.15 K (vibrations below 60 cm^-1 counted as 60): 696.6 J/(mol K)
Rotational constants (GHz): 0.324, 0.137, 0.117

N#C[C@@H]1[C@@H](Cl)NCC[C@@]1(OC(F)(F)F)C(=O)OCNN, C9H12ClF3N4O3:

32
N#C[C@@H]1[C@@H](Cl)NCC[C@@]1(OC(F)(F)F)C(=O)OCNN C9H12ClF3N4O3
O -0.5386 0.6807 -1.2320
C 0.7191 -1.7651 -2.4990
C -1.8599 0.5497 2.6443
N -0.6802 2.4852 3.2339
H 0.0821 2.5965 2.5740
N 1.6841 2.1750 1.0183
H 0.3169 -1.0613 -3.2258
C -1.7683 0.6412 -1.7840
H 1.8675 0.6438 -2.2656
H -0.4238 2.9357 4.0997
H 0.2167 -2.5330 -0.5402
F -2.6380 -0.1041 -1.1055
H 1.8712 -0.8707 0.3799
C -0.6400 -0.5211 0.9218
H -2.7378 1.1801 2.5906
O -0.3292 -1.4322 1.6538
H -1.1726 -1.9849 -1.4617
C -0.1315 -1.7642 -1.2306
C 1.6019 1.1860 0.4263
O -1.4032 0.5042 1.2317
C 1.4636 -0.0941 -0.2709
F -2.2262 1.8736 -1.8590
H -2.0862 -0.4695 2.9393
Cl 3.9463 0.1912 -1.2819
N 2.1155 -1.4100 -2.2620
C 2.2301 -0.1397 -1.6031
N -0.9178 1.1124 3.5168
H 0.6949 -2.7512 -2.9574
H -0.0749 0.5547 3.5743
F -1.7320 0.1459 -3.0288
C -0.0327 -0.4344 -0.4877
H 2.5830 -2.1202 -1.7094

Vibrational wavenumbers, cm⁻¹: 32, 47, 51, 59, 77, 86, 110, 118, 137, 165, 182, 198, 211, 234, 256, 269, 300, 324, 347, 362, 368, 393, 438, 454, 464, 496, 520, 542, 579, 589, 605, 632, 714, 718, 756, 788, 798, 817, 822, 830, 886, 920, 931, 946, 1007, 1027, 1030, 1037, 1070, 1110, 1153, 1161, 1166, 1185, 1198, 1230, 1248, 1262, 1267, 1282, 1314, 1323, 1329, 1329, 1344, 1353, 1373, 1384, 1405, 1423, 1482, 1491, 1502, 1504, 1514, 1697, 1768, 2297, 3068, 3072, 3080, 3108, 3121, 3123, 3133, 3204, 3476, 3506, 3512, 3592
Zero-point energy: 6.437 eV
Entropy at 298.15 K (vibrations below 60 cm^-1 counted as 60): 596.6 J/(mol K)
Rotational constants (GHz): 0.374, 0.282, 0.206

N#C[C@@H]1[C@@H](Cl)NCC[C@]1(OC(F)(F)F)C(=O)OCNN, C9H12ClF3N4O3:

32
N#C[C@@H]1[C@@H](Cl)NCC[C@]1(OC(F)(F)F)C(=O)OCNN C9H12ClF3N4O3
C -0.5471 -0.1438 0.5791
O -0.3426 2.2582 0.4493
F 1.1052 0.7040 2.8942
H 1.7119 1.4214 -2.8020
C 2.2721 2.2219 -0.1438
H -2.8361 -2.9801 -0.6773
F 1.7025 -1.1714 2.0389
C 0.6959 -0.5438 2.6450
C 0.2032 1.1886 0.3662
H 2.7595 2.6153 -3.2217
H 2.0149 2.9064 0.6584
N 0.0617 -0.2078 -2.7896
C -2.7852 -1.2489 0.4543
H -2.3895 0.7844 1.0957
C -2.0363 0.0681 0.3584
H 0.9964 -1.5192 -0.1042
F 0.4694 -1.1376 3.8009
H -2.6958 -1.6660 1.4615
O 1.4801 0.9882 0.0773
C 0.0279 -0.6791 -1.7346
C -0.0175 -1.2423 -0.3795
H -0.5937 -3.1307 -1.2464
Cl -0.5281 -3.5402 1.0522
C -0.9045 -2.4980 -0.4218
H 3.2917 1.8643 -0.0790
N 2.4699 2.0076 -2.4699
H -3.8391 -1.0847 0.2431
H -2.1796 0.5000 -0.6319
N -2.2620 -2.1591 -0.5593
H 1.1016 3.1678 -1.4762
O -0.4578 -0.5731 1.9511
N 2.0510 2.8297 -1.3883

Vibrational wavenumbers, cm⁻¹: 42, 62, 67, 71, 73, 98, 104, 121, 136, 155, 164, 192, 214, 233, 257, 277, 302, 325, 332, 354, 400, 408, 440, 456, 463, 490, 513, 522, 580, 607, 628, 654, 694, 719, 729, 762, 775, 792, 824, 842, 879, 905, 936, 953, 981, 1008, 1021, 1048, 1076, 1090, 1139, 1166, 1173, 1203, 1214, 1239, 1254, 1260, 1280, 1287, 1291, 1310, 1324, 1328, 1342, 1348, 1366, 1400, 1420, 1436, 1477, 1481, 1509, 1516, 1519, 1695, 1791, 2294, 3030, 3078, 3118, 3118, 3133, 3138, 3142, 3201, 3478, 3527, 3576, 3592
Zero-point energy: 6.445 eV
Entropy at 298.15 K (vibrations below 60 cm^-1 counted as 60): 594.0 J/(mol K)
Rotational constants (GHz): 0.436, 0.285, 0.221